# Proton affinities of CC(=O)Oc1ccc2ccc(C=O)cc2n1 (computed, isolated molecules, 298.15 K, machine-learned potential, ±0.6 kcal/mol)

ion formed: atom, proton affinity (kcal/mol)
- CC(=O)Oc1ccc2ccc(C=O)cc2[nH+]1: N, 225.0
- CC(=O)Oc1ccc2ccc(C=[OH+])cc2n1: O, 202.4